Conformers, calculated (isolated molecules, atoms numbered as in the SMILES, hydrogens last, ±0.1 kcal/mol):

CO[C@H]1CC[C@H](N(C)c2cc3ccccc3c(CN)n2)SC1:

| conformer | shape | ΔE (kcal/mol) |
| --- | --- | --- |
| 1 | C1-O2-C3-C4 74°; C5-C6-N7-C8 -57°; C6-N7-C9-C10 -167°; C16-C17-C18-N19 179°; C17-C18-N19-H42 56°; O2 on C3 equatorial; N7 on C6 equatorial | 0.00 |
| 2 | C1-O2-C3-C4 74°; C5-C6-N7-C8 -64°; C6-N7-C9-C10 157°; C16-C17-C18-N19 -69°; C17-C18-N19-H42 -60°; O2 on C3 equatorial; N7 on C6 equatorial | 0.37 |
| 3 | C1-O2-C3-C4 165°; C5-C6-N7-C8 -53°; C6-N7-C9-C10 -2°; C16-C17-C18-N19 -79°; C17-C18-N19-H42 -60°; O2 on C3 equatorial; N7 on C6 equatorial | 1.19 |
| 4 | C1-O2-C3-C4 76°; C5-C6-N7-C8 -52°; C6-N7-C9-C10 0°; C16-C17-C18-N19 -79°; C17-C18-N19-H42 57°; O2 on C3 equatorial; N7 on C6 equatorial | 1.54 |
| 5 | C1-O2-C3-C4 74°; C5-C6-N7-C8 -67°; C6-N7-C9-C10 156°; C16-C17-C18-N19 -77°; C17-C18-N19-H42 62°; O2 on C3 equatorial; N7 on C6 equatorial | 1.96 |

CC(=O)O[C@H]1O[C@H]1c1ccc(C)cc1:

| conformer | shape | ΔE (kcal/mol) |
| --- | --- | --- |
| 1 | C1-C2-O4-C5 175°; C2-O4-C5-O6 -151°; O6-C7-C8-C9 10° | 0.00 |
| 2 | C1-C2-O4-C5 173°; C2-O4-C5-O6 -151°; O6-C7-C8-C9 -171° | 0.01 |
| 3 | C1-C2-O4-C5 -179°; C2-O4-C5-O6 92°; O6-C7-C8-C9 14° | 0.53 |
| 4 | C1-C2-O4-C5 0°; C2-O4-C5-O6 73°; O6-C7-C8-C9 20° | 5.21 |
| 5 | C1-C2-O4-C5 -2°; C2-O4-C5-O6 -149°; O6-C7-C8-C9 22° | 5.79 |

CC(=O)O[C@H]1O[C@@H]1c1ccc(C)cc1:

| conformer | shape | ΔE (kcal/mol) |
| --- | --- | --- |
| 1 | C1-C2-O4-C5 -177°; C2-O4-C5-O6 97°; O6-C7-C8-C9 160° | 0.00 |
| 2 | C1-C2-O4-C5 -177°; C2-O4-C5-O6 -162°; O6-C7-C8-C9 162° | 0.91 |
| 3 | C1-C2-O4-C5 173°; C2-O4-C5-O6 -58°; O6-C7-C8-C9 161° | 3.05 |
| 4 | C1-C2-O4-C5 -1°; C2-O4-C5-O6 75°; O6-C7-C8-C9 -19° | 4.50 |
| 5 | C1-C2-O4-C5 -1°; C2-O4-C5-O6 -157°; O6-C7-C8-C9 -19° | 6.64 |

O=[N+]([O-])c1ccc(C[C@H](O)Br)cc1:

| conformer | shape | ΔE (kcal/mol) |
| --- | --- | --- |
| 1 | O1-N2-C4-C5 -178°; C6-C7-C8-C9 -85°; C7-C8-C9-O10 55°; C8-C9-O10-H19 -55° | 0.00 |
| 2 | O1-N2-C4-C5 1°; C6-C7-C8-C9 -95°; C7-C8-C9-O10 -66°; C8-C9-O10-H19 175° | 0.14 |
| 3 | O1-N2-C4-C5 0°; C6-C7-C8-C9 -101°; C7-C8-C9-O10 -172°; C8-C9-O10-H19 -179° | 0.23 |
| 4 | O1-N2-C4-C5 179°; C6-C7-C8-C9 -107°; C7-C8-C9-O10 -174°; C8-C9-O10-H19 -180° | 0.25 |
| 5 | O1-N2-C4-C5 1°; C6-C7-C8-C9 -84°; C7-C8-C9-O10 -64°; C8-C9-O10-H19 78° | 3.90 |